**Acidities (calculated, isolated molecules, 298.15 K, machine-learned potential, ±2 kJ/mol)**

**O=[N+]([O-])c1ccc(-c2ccc(CO)cc2)cc1**

ion formed,atom,deprotonation enthalpy (kJ/mol)
O=[N+]([O-])c1ccc(-c2ccc(C[O-])cc2)cc1,O,1509

**O=[N+]([O-])c1ccc(B(O)O)cc1**

ion formed,atom,deprotonation enthalpy (kJ/mol)
O=[N+]([O-])c1ccc(B([O-])O)cc1,O,1428